Calculated positions (Å), relaxed molecules. Atoms in the order of the SMILES, hydrogens last

atom  x (Å)   y (Å)   z (Å)
N1    0.426   -0.517  -2.927
C2    0.200   -0.005  -1.914
C3    -0.063  0.621   -0.616
C4    1.275   1.109   -0.062
N5    1.059   1.841   1.225
O6    0.137   2.640   1.262
O7    1.828   1.602   2.139
C8    -0.745  -0.336  0.342
C9    -0.307  -1.769  0.430
C10   -1.652  -1.423  -0.150
H11   -0.703  1.487   -0.788
H12   1.752   1.821   -0.732
H13   1.947   0.288   0.161
H14   -1.032  0.143   1.268
H15   -0.268  -2.223  1.407
H16   0.449   -2.105  -0.265
H17   -2.533  -1.634  0.435
H18   -1.769  -1.536  -1.218

Bonds of each atom but hydrogen, with their lengths:
N1: C2 1.157
C2: N1 1.157, C3 1.465
C3: C2 1.465, C4 1.528, C8 1.516, H11 1.090
C4: C3 1.528, N5 1.496, H12 1.088, H13 1.084
N5: C4 1.496, O6 1.221, O7 1.218
O6: N5 1.221
O7: N5 1.218
C8: C3 1.516, C9 1.501, C10 1.499, H14 1.081
C9: C8 1.501, C10 1.505, H15 1.078, H16 1.080
C10: C8 1.499, C9 1.505, H17 1.078, H18 1.080

Double bond: N5=O6
Triple bond: N1#C2

C3 [C@H]: H11, C4, C8 anticlockwise seen from C2

SMILES: N#C[C@H](C[N+](=O)[O-])C1CC1


atom  x (Å)   y (Å)   z (Å)
C1    -3.525  0.541   0.595
N2    -2.563  -0.108  -0.288
C3    -3.212  -1.149  -1.072
C4    -1.418  -0.616  0.422
O5    -1.726  -1.528  1.445
C6    -0.612  0.549   0.987
O7    -0.350  0.580   2.171
C8    -0.149  1.617   0.028
C9    1.335   1.936   0.230
C10   2.199   0.748   -0.098
C11   2.710   -0.068  0.910
C12   3.462   -1.196  0.599
C13   3.711   -1.526  -0.729
C14   3.205   -0.719  -1.744
C15   2.455   0.408   -1.428
H16   -3.033  1.316   1.182
H17   -4.001  -0.164  1.284
H18   -4.294  1.014   -0.013
H19   -3.653  -1.932  -0.444
H20   -2.487  -1.606  -1.743
H21   -4.002  -0.701  -1.673
H22   -0.779  -1.111  -0.318
H23   -1.381  -1.137  2.259
H24   -0.351  1.300   -0.994
H25   -0.759  2.503   0.216
H26   1.600   2.778   -0.410
H27   1.496   2.241   1.263
H28   2.509   0.182   1.944
H29   3.852   -1.817  1.392
H30   4.296   -2.402  -0.970
H31   3.398   -0.965  -2.778
H32   2.068   1.035   -2.223

Bonds of each atom but hydrogen, with their lengths:
C1: N2 1.458, H16 1.090, H17 1.095, H18 1.088
N2: C1 1.458, C3 1.456, C4 1.440
C3: N2 1.456, H19 1.096, H20 1.088, H21 1.089
C4: N2 1.440, O5 1.405, C6 1.525, H22 1.096
O5: C4 1.405, H23 0.967
C6: C4 1.525, O7 1.213, C8 1.508
O7: C6 1.213
C8: C6 1.508, C9 1.531, H24 1.089, H25 1.092
C9: C8 1.531, C10 1.505, H26 1.090, H27 1.089
C10: C9 1.505, C11 1.394, C15 1.396
C11: C10 1.394, C12 1.391, H28 1.083
C12: C11 1.391, C13 1.391, H29 1.080
C13: C12 1.391, C14 1.392, H30 1.081
C14: C13 1.392, C15 1.390, H31 1.080
C15: C10 1.396, C14 1.390, H32 1.084

Double bond: C6=O7
Aromatic bonds: C10:C11, C10:C15, C11:C12, C12:C13, C13:C14, C14:C15

C4 [C@H]: H22, O5, C6 anticlockwise seen from N2

SMILES: CN(C)[C@H](O)C(=O)CCc1ccccc1